Electron affinities of radicals (computed, gas phase, 298.15 K, machine-learned potential, ±2 kJ/mol)

radical	anion	electron affinity (kJ/mol)
CC(=O)Cc1ccc(C[NH])cc1	CC(=O)Cc1ccc(C[NH-])cc1	111
CC(=O)[CH]c1ccc(N)cc1	CC(=O)[CH-]c1ccc(N)cc1	173
CC(=O)Cc1ccc([NH])cc1	CC(=O)Cc1ccc([NH-])cc1	180
[CH2]C(=O)Nc1ccc(C(C)C)cc1	[CH2-]C(=O)Nc1ccc(C(C)C)cc1	183
[CH2]C(=O)Cc1ccc(N)cc1	[CH2-]C(=O)Cc1ccc(N)cc1	188
[CH2]C(=O)Nc1ccc(Cc2ccccc2)cc1	[CH2-]C(=O)Nc1ccc(Cc2ccccc2)cc1	189
[CH2]C(=O)Nc1ccc(CO)cc1	[CH2-]C(=O)Nc1ccc(CO)cc1	198
[CH2]C(=O)Cc1ccc(CN)cc1	[CH2-]C(=O)Cc1ccc(CN)cc1	203
CC(=O)[CH]c1ccc(CN)cc1	CC(=O)[CH-]c1ccc(CN)cc1	205
[CH2]C(=O)Oc1ccc(C2CC2)cc1	[CH2-]C(=O)Oc1ccc(C2CC2)cc1	207
[CH2]C(=O)c1ccc(OC(C)=O)cc1	[CH2-]C(=O)c1ccc(OC(C)=O)cc1	212
[CH2]C(=O)Oc1ccc(C=[N+]=[N-])cc1	[CH2-]C(=O)Oc1ccc(C=[N+]=[N-])cc1	219
[CH2]C(=O)Oc1ccc(-c2ccccc2)cc1	[CH2-]C(=O)Oc1ccc(-c2ccccc2)cc1	220
[CH2]C(=O)Oc1ccc(OC(C)=O)cc1	[CH2-]C(=O)Oc1ccc(OC(C)=O)cc1	221
CC(=O)Nc1ccc(C[O])cc1	CC(=O)Nc1ccc(C[O-])cc1	226
[CH2]C(=O)Nc1ccc(S(C)(=O)=O)cc1	[CH2-]C(=O)Nc1ccc(S(C)(=O)=O)cc1	233
[CH2]C(=O)Oc1ccc(-c2ccncc2)cc1	[CH2-]C(=O)Oc1ccc(-c2ccncc2)cc1	235
[CH2]S(=O)(=O)c1ccc(NC(C)=O)cc1	[CH2-]S(=O)(=O)c1ccc(NC(C)=O)cc1	238
[CH2]C(=O)Oc1ccc(C(C)=O)cc1	[CH2-]C(=O)Oc1ccc(C(C)=O)cc1	240
CC(=O)[N]c1ccc(C(C)C)cc1	CC(=O)[N-]c1ccc(C(C)C)cc1	251
CC(=O)[N]c1ccc(Cc2ccccc2)cc1	CC(=O)[N-]c1ccc(Cc2ccccc2)cc1	259
CC(=O)[N]c1ccc(CO)cc1	CC(=O)[N-]c1ccc(CO)cc1	270
CC(=O)[N]c1ccc(S(C)(=O)=O)cc1	CC(=O)[N-]c1ccc(S(C)(=O)=O)cc1	317